Calculated deprotonation enthalpies (isolated molecules, 298.15 K, ±0.6 kcal/mol)

CC(=O)Oc1cncc(C(=O)O)c1:

ion formed,atom,deprotonation enthalpy (kcal/mol)
CC(=O)Oc1cncc(C(=O)[O-])c1,O,332.4
[CH2-]C(=O)Oc1cncc(C(=O)O)c1,C,354.1

CC(=O)Oc1cncc(C(C)(C)C)c1:

ion formed,atom,deprotonation enthalpy (kcal/mol)
[CH2-]C(=O)Oc1cncc(C(C)(C)C)c1,C,358.0

CC(=O)Oc1cncc(C(C)C)c1:

ion formed,atom,deprotonation enthalpy (kcal/mol)
[CH2-]C(=O)Oc1cncc(C(C)C)c1,C,357.6

CC(=O)Oc1cncc(C(N)=O)c1:

ion formed,atom,deprotonation enthalpy (kcal/mol)
CC(=O)Oc1cncc(C([NH-])=O)c1,N,346.4
[CH2-]C(=O)Oc1cncc(C(N)=O)c1,C,351.3

CC(=O)Oc1cncc(C)c1:

ion formed,atom,deprotonation enthalpy (kcal/mol)
[CH2-]C(=O)Oc1cncc(C)c1,C,359.7

CC(=O)Oc1cncc(C2CC2)c1:

ion formed,atom,deprotonation enthalpy (kcal/mol)
[CH2-]C(=O)Oc1cncc(C2CC2)c1,C,359.8

CC(=O)Oc1cncc(CN)c1:

ion formed,atom,deprotonation enthalpy (kcal/mol)
[CH2-]C(=O)Oc1cncc(CN)c1,C,355.6
CC(=O)Oc1cncc(C[NH-])c1,N,382.8

CC(=O)Oc1cncc(Cc2ccccc2)c1:

ion formed,atom,deprotonation enthalpy (kcal/mol)
[CH2-]C(=O)Oc1cncc(Cc2ccccc2)c1,C,355.9